## Calculated tautomers (gas phase, 298.15 K, ±0.014 to 0.03 eV)

| tautomer A | tautomer B | ΔH (A to B) (eV) | ΔG (A to B) (eV) | B at equilibrium (%) |
| --- | --- | --- | --- | --- |
| N#Cc1ccc(C2COC(=O)C2)cc1 | N#Cc1ccc(C2C=C(O)OC2)cc1 | 0.966 | 0.953 | <1 |
| N#Cc1ccc(C2COC(=O)C2C2CC2)cc1 | N#Cc1ccc(C2COC(O)=C2C2CC2)cc1 | 0.934 | 0.937 | <1 |
| N#Cc1ccc(C2COC(=O)C2F)cc1 | N#Cc1ccc(C2COC(O)=C2F)cc1 | 1.120 | 1.103 | <1 |
| N#Cc1ccc(C2COC(=O)C2[N+](=O)[O-])cc1 | N#Cc1ccc(C2COC(O)=C2[N+](=O)[O-])cc1 | 0.356 | 0.386 | <1 |
| N#Cc1ccc(C2COC(=O)C2[N+](=O)[O-])cc1 | N#Cc1ccc(C2COC(=O)C2=[N+]([O-])O)cc1 | 0.167 | 0.200 | <1 |
| NC(=O)C1C(=O)OCC1O | NC(=O)C1=C(O)OCC1O | 0.497 | 0.476 | <1 |
| NC(=O)C1C(=O)OCC1O | NC(O)=C1C(=O)OCC1O | 0.420 | 0.395 | <1 |
| NC(=O)C1C(=O)OCC1O | N=C(O)C1C(=O)OCC1O | 0.704 | 0.696 | <1 |
| NC(=O)C1C(=O)OCC1O | N=C(O)C1=C(O)OCC1O | 1.094 | 1.079 | <1 |
| NC(=O)C1COC(=O)C1 | N=C(O)C1COC(=O)C1 | 0.528 | 0.551 | <1 |
| NC(=O)C1COC(=O)C1 | N=C(O)C1C=C(O)OC1 | 1.462 | 1.478 | <1 |
| NC(=O)C1COC(=O)C1 | NC(O)=C1C=C(O)OC1 | 1.861 | 1.849 | <1 |
| NC(=O)C1COC(=O)C1 | NC(O)=C1COC(=O)C1 | 0.993 | 0.991 | <1 |
| NC(=O)C1COC(=O)C1Br | NC(O)=C1COC(=O)C1Br | 0.825 | 0.813 | <1 |
| NC(=O)C1COC(=O)C1Br | NC(=O)C1COC(O)=C1Br | 0.947 | 0.934 | <1 |
| NC(=O)C1COC(=O)C1Br | NC(O)=C1COC(O)=C1Br | 1.826 | 1.808 | <1 |
| NC(=O)C1COC(=O)C1Br | N=C(O)C1COC(=O)C1Br | 0.564 | 0.582 | <1 |
| NC1C(=O)OCC1C1CCC1 | NC1=C(C2CCC2)COC1O | 0.824 | 0.808 | <1 |
| NC1C(=O)OCC1C1CCC1 | N=C1C(O)OCC1C1CCC1 | 0.881 | 0.886 | <1 |
| NC1C(=O)OCC1C1CCC1 | NC1=C(O)OCC1C1CCC1 | 1.081 | 1.060 | <1 |
| NC1COC(=O)C1 | NC1C=C(O)OC1 | 0.976 | 0.955 | <1 |
| NCC1COC(=O)C1 | NCC1C=C(O)OC1 | 1.025 | 1.016 | <1 |
| NCC1COC(=O)C1N | N=C1C(CN)COC1O | 0.893 | 0.859 | <1 |
| NCC1COC(=O)C1N | NCC1COC(O)=C1N | 1.066 | 1.008 | <1 |
| NCC1COC(=O)C1N | NCC1=C(N)C(O)OC1 | 0.813 | 0.762 | <1 |
| Nc1ccc(C2CCOC2=O)cc1 | Nc1ccc(C2=C(O)OCC2)cc1 | 0.846 | 0.829 | <1 |